# Bond strengths, calculated (isolated molecules, 298.15 K, some bonds left out, machine-learned potential, ±0.02 eV)

## CS(=O)CC(=O)OCCF

bond: radicals formed, bond dissociation enthalpy (eV)
C-F: [CH2]COC(=O)CS(C)=O + [F], 4.897
C-H: [CH2]S(=O)CC(=O)OCCF + [H], 4.438
C-O: CS(=O)C[C]=O + [O]CCF, 4.376
C-H: CS(=O)CC(=O)OC[CH]F + [H], 4.338
C-H: CS(=O)CC(=O)O[CH]CF + [H], 4.272
C-H: CS(=O)[CH]C(=O)OCCF + [H], 4.140
C-C: [CH2]S(C)=O + O=[C]OCCF, 4.005
C-C: [CH2]OC(=O)CS(C)=O + [CH2]F, 3.972
C-O: CS(=O)CC([O])=O + [CH2]CF, 3.957
C-S: [CH3] + O=[S]CC(=O)OCCF, 2.426
C-S: C[S]=O + [CH2]C(=O)OCCF, 2.112

## CS(=O)COC(=O)CN

C-H: [CH2]S(=O)COC(=O)CN + [H], 4.408
N-H: CS(=O)COC(=O)C[NH] + [H], 4.383
C-H: CS(=O)[CH]OC(=O)CN + [H], 4.261
C-C: CS(=O)CO[C]=O + [CH2]N, 3.778
C-N: [CH2]C(=O)OCS(C)=O + [NH2], 3.567
C-H: CS(=O)COC(=O)[CH]N + [H], 3.498
C-S: [CH3] + NCC(=O)OC[S]=O, 2.358
C-S: C[S]=O + [CH2]OC(=O)CN, 2.155

## CS(=O)COC(=O)Cc1ccc(Cl)cc1

C-H: CS(=O)COC(=O)Cc1c[c]c(Cl)cc1 + [H], 4.968
C-H: CS(=O)COC(=O)Cc1[c]cc(Cl)cc1 + [H], 4.909
C-H: [CH2]S(=O)COC(=O)Cc1ccc(Cl)cc1 + [H], 4.381
C-C: [CH2]C(=O)OCS(C)=O + Clc1cc[c]cc1, 4.360
C-H: CS(=O)[CH]OC(=O)Cc1ccc(Cl)cc1 + [H], 4.312
C-Cl: CS(=O)COC(=O)Cc1cc[c]cc1 + [Cl], 4.206
C-O: [CH2]S(C)=O + [O]C(=O)Cc1ccc(Cl)cc1, 3.773
C-H: CS(=O)COC(=O)[CH]c1ccc(Cl)cc1 + [H], 3.701
C-C: CS(=O)CO[C]=O + [CH2]c1ccc(Cl)cc1, 3.576
C-S: [CH3] + O=[S]COC(=O)Cc1ccc(Cl)cc1, 2.429
C-S: C[S]=O + [CH2]OC(=O)Cc1ccc(Cl)cc1, 2.240

## CSCC(=O)OCCO

O-H: CSCC(=O)OCC[O] + [H], 4.633
C-H: CSCC(=O)O[CH]CO + [H], 4.315
C-O: CSC[C]=O + [O]CCO, 4.308
C-O: [CH2]COC(=O)CSC + [OH], 4.146
C-H: [CH2]SCC(=O)OCCO + [H], 4.112
C-H: CSCC(=O)OC[CH]O + [H], 3.958
C-O: CSCC([O])=O + [CH2]CO, 3.802
C-C: [CH2]OC(=O)CSC + [CH2]O, 3.789
C-H: CS[CH]C(=O)OCCO + [H], 3.700
C-C: [CH2]SC + O=[C]OCCO, 3.688
C-S: [CH3] + O=C(C[S])OCCO, 3.271
C-S: C[S] + [CH2]C(=O)OCCO, 2.963